**Computed conformers (isolated molecules, atoms numbered as in the SMILES, hydrogens last, machine-learned potential, ±0.4 kJ/mol)**

CC[C@@H]1CCN[C@@H]1NC(C)=O

conformer  shape                                                    ΔE (kJ/mol)
1          C1-C2-C3-C4 -65°; N6-C7-N8-C9 147°; C7-N8-C9-C10 -171°   0.00
2          C1-C2-C3-C4 -171°; N6-C7-N8-C9 129°; C7-N8-C9-C10 -170°  1.08
3          C1-C2-C3-C4 -179°; N6-C7-N8-C9 128°; C7-N8-C9-C10 178°   6.33
4          C1-C2-C3-C4 -70°; N6-C7-N8-C9 165°; C7-N8-C9-C10 -179°   6.39
5          C1-C2-C3-C4 39°; N6-C7-N8-C9 146°; C7-N8-C9-C10 -172°    8.83

CCO[C@@H]1C[C@@H](C(=O)O)OCN1

conformer  shape                                                                                                                                         ΔE (kJ/mol)
1          C1-C2-O3-C4 179°; C2-O3-C4-C5 -171°; C5-C6-C7-O8 110°; C6-C7-O9-H22 179°; O3 on C4 axial; C7 on C6 equatorial                                 0.00
2          C1-C2-O3-C4 -175°; C2-O3-C4-C5 -78°; C5-C6-C7-O8 -58°; C6-C7-O9-H22 0°; O3 on C4 axial; C7 on C6 equatorial; hydrogen bond O9-H···O10 1.90 Å  2.25
3          C1-C2-O3-C4 -86°; C2-O3-C4-C5 -85°; C5-C6-C7-O8 -58°; C6-C7-O9-H22 0°; O3 on C4 axial; C7 on C6 equatorial; hydrogen bond O9-H···O10 1.90 Å   7.27
4          C1-C2-O3-C4 82°; C2-O3-C4-C5 -172°; C5-C6-C7-O8 98°; C6-C7-O9-H22 178°                                                                        10.02
5          C1-C2-O3-C4 -109°; C2-O3-C4-C5 -177°; C5-C6-C7-O8 98°; C6-C7-O9-H22 178°                                                                      12.00